## Computed conformers (isolated molecules, atoms numbered as in the SMILES, hydrogens last, machine-learned potential, ±0.4 kJ/mol)

### C[C@@H]1C[C@@H](C(F)F)c2occ(Br)c21

{"conformer": "1", "shape": "C3-C4-C5-F6 49°", "energy_above_the_lowest_kj_per_mol": 0.00}
{"conformer": "2", "shape": "C3-C4-C5-F6 -64°", "energy_above_the_lowest_kj_per_mol": 3.13}
{"conformer": "3", "shape": "C3-C4-C5-F6 56°", "energy_above_the_lowest_kj_per_mol": 3.49}
{"conformer": "4", "shape": "C3-C4-C5-F6 63°", "energy_above_the_lowest_kj_per_mol": 6.47}

### C[C@@H]1C[C@H](C(F)F)c2occ(Br)c21

{"conformer": "1", "shape": "C3-C4-C5-F6 -52°", "energy_above_the_lowest_kj_per_mol": 0.00}
{"conformer": "2", "shape": "C3-C4-C5-F6 -55°", "energy_above_the_lowest_kj_per_mol": 1.65}
{"conformer": "3", "shape": "C3-C4-C5-F6 -62°", "energy_above_the_lowest_kj_per_mol": 5.12}

### C[C@@H]1C[C@@H](C(N)=O)[C@@H](C(F)F)[C@@H]2N[C@H](O[C@H]3CCCNC3)CC[C@@H]21

{"conformer": "1", "shape": "C3-C4-C5-N6 -128°; C4-C5-N6-H32 -23°; C4-C8-C9-F10 -49°; N13-C14-O15-C16 76°; C14-O15-C16-C17 82°; C1 on C2 equatorial; C5 on C4 axial; C9 on C8 equatorial; N13 on C12 equatorial; C23 on C24 axial; C8 on C12 axial; O15 on C14 axial; C2 on C24 equatorial; O15 on C16 equatorial", "energy_above_the_lowest_kj_per_mol": 0.00}
{"conformer": "2", "shape": "C3-C4-C5-N6 141°; C4-C5-N6-H32 172°; C4-C8-C9-F10 -31°; N13-C14-O15-C16 154°; C14-O15-C16-C17 150°; C1 on C2 equatorial; C5 on C4 axial; C9 on C8 equatorial; N13 on C12 equatorial; C23 on C24 axial; C8 on C12 axial; O15 on C14 axial; C2 on C24 equatorial; O15 on C16 equatorial", "energy_above_the_lowest_kj_per_mol": 7.51}
{"conformer": "3", "shape": "C3-C4-C5-N6 -130°; C4-C5-N6-H32 -168°; C4-C8-C9-F10 -49°; N13-C14-O15-C16 137°; C14-O15-C16-C17 101°; C1 on C2 equatorial; C5 on C4 axial; C9 on C8 equatorial; N13 on C12 equatorial; C23 on C24 axial; C8 on C12 axial; O15 on C14 axial; C2 on C24 equatorial; O15 on C16 equatorial", "energy_above_the_lowest_kj_per_mol": 13.66}
{"conformer": "4", "shape": "C3-C4-C5-N6 138°; C4-C5-N6-H32 15°; C4-C8-C9-F10 -38°; N13-C14-O15-C16 164°; C14-O15-C16-C17 121°; C1 on C2 equatorial; C5 on C4 axial; C9 on C8 equatorial; N13 on C12 equatorial; C23 on C24 axial; C8 on C12 axial; O15 on C14 axial; C2 on C24 equatorial; O15 on C16 equatorial", "energy_above_the_lowest_kj_per_mol": 20.33}
{"conformer": "5", "shape": "C3-C4-C5-N6 48°; C4-C5-N6-H32 169°; C4-C8-C9-F10 84°; N13-C14-O15-C16 143°; C14-O15-C16-C17 153°; C1 on C2 equatorial; C5 on C4 axial; C9 on C8 equatorial; N13 on C12 equatorial; C23 on C24 axial; C8 on C12 axial; O15 on C14 axial; C2 on C24 equatorial; O15 on C16 equatorial", "energy_above_the_lowest_kj_per_mol": 24.25}

### C[C@@H]1C[C@H](C(N)=O)[C@@H](C(F)F)[C@@H]2N[C@@H](O[C@@H]3CCCNC3)CC[C@H]21

{"conformer": "1", "shape": "C3-C4-C5-N6 91°; C4-C5-N6-H32 0°; C4-C8-C9-F10 72°; N13-C14-O15-C16 -65°; C14-O15-C16-C17 -85°; C1 on C2 equatorial; C5 on C4 equatorial; C9 on C8 equatorial; N13 on C12 equatorial; C23 on C24 equatorial; C8 on C12 equatorial; O15 on C14 axial; C2 on C24 equatorial; O15 on C16 equatorial", "energy_above_the_lowest_kj_per_mol": 0.00}
{"conformer": "2", "shape": "C3-C4-C5-N6 113°; C4-C5-N6-H32 172°; C4-C8-C9-F10 -58°; N13-C14-O15-C16 -66°; C14-O15-C16-C17 -89°; C1 on C2 equatorial; C5 on C4 equatorial; C9 on C8 equatorial; N13 on C12 equatorial; C23 on C24 equatorial; C8 on C12 equatorial; O15 on C14 axial; C2 on C24 equatorial; O15 on C16 equatorial", "energy_above_the_lowest_kj_per_mol": 3.68}
{"conformer": "3", "shape": "C3-C4-C5-N6 109°; C4-C5-N6-H32 173°; C4-C8-C9-F10 -50°; N13-C14-O15-C16 -57°; C14-O15-C16-C17 -67°; C1 on C2 equatorial; C5 on C4 equatorial; C9 on C8 equatorial; N13 on C12 equatorial; C23 on C24 equatorial; C8 on C12 equatorial; O15 on C14 axial; C2 on C24 equatorial; O15 on C16 equatorial", "energy_above_the_lowest_kj_per_mol": 8.24}
{"conformer": "4", "shape": "C3-C4-C5-N6 102°; C4-C5-N6-H32 -177°; C4-C8-C9-F10 69°; N13-C14-O15-C16 -179°; C14-O15-C16-C17 -178°; C1 on C2 equatorial; C5 on C4 equatorial; C9 on C8 equatorial; N13 on C12 equatorial; C23 on C24 equatorial; C8 on C12 equatorial; O15 on C14 axial; C2 on C24 equatorial; O15 on C16 equatorial", "energy_above_the_lowest_kj_per_mol": 12.16}
{"conformer": "5", "shape": "C3-C4-C5-N6 102°; C4-C5-N6-H32 173°; C4-C8-C9-F10 -18°; N13-C14-O15-C16 -138°; C14-O15-C16-C17 -160°; C1 on C2 equatorial; C5 on C4 equatorial; C9 on C8 equatorial; N13 on C12 equatorial; C23 on C24 equatorial; C8 on C12 equatorial; O15 on C14 axial; C2 on C24 equatorial; O15 on C16 axial", "energy_above_the_lowest_kj_per_mol": 25.18}

### C[C@@H]1C[C@H](C(N)=O)[C@@H](C(F)F)[C@@H]2N[C@@H](O[C@H]3CCCNC3)CC[C@@H]21

{"conformer": "1", "shape": "C3-C4-C5-N6 67°; C4-C5-N6-H32 -10°; C4-C8-C9-F10 72°; N13-C14-O15-C16 -75°; C14-O15-C16-C17 151°", "energy_above_the_lowest_kj_per_mol": 0.00}
{"conformer": "2", "shape": "C3-C4-C5-N6 69°; C4-C5-N6-H32 -174°; C4-C8-C9-F10 -53°; N13-C14-O15-C16 -158°; C14-O15-C16-C17 144°", "energy_above_the_lowest_kj_per_mol": 4.95}
{"conformer": "3", "shape": "C3-C4-C5-N6 75°; C4-C5-N6-H32 9°; C4-C8-C9-F10 -54°; N13-C14-O15-C16 -167°; C14-O15-C16-C17 123°", "energy_above_the_lowest_kj_per_mol": 5.48}
{"conformer": "4", "shape": "C3-C4-C5-N6 67°; C4-C5-N6-H32 14°; C4-C8-C9-F10 -57°; N13-C14-O15-C16 -133°; C14-O15-C16-C17 167°", "energy_above_the_lowest_kj_per_mol": 12.59}
{"conformer": "5", "shape": "C3-C4-C5-N6 63°; C4-C5-N6-H32 -174°; C4-C8-C9-F10 -172°; N13-C14-O15-C16 35°; C14-O15-C16-C17 90°; hydrogen bond N13-H···O7 2.25 Å", "energy_above_the_lowest_kj_per_mol": 13.46}

### C[C@@H]1C[C@@H](C(N)=O)C[C@@H](C[C@H](O)CN)[C@H]1/C=C/NN

{"conformer": "1", "shape": "C3-C4-C5-N6 -115°; C4-C5-N6-H27 2°; C8-C9-C10-C11 -101°; C9-C10-C11-O12 -177°; C10-C11-O12-H35 59°; C1 on C2 axial; C5 on C4 equatorial; C10 on C9 equatorial; C16 on C15 axial", "energy_above_the_lowest_kj_per_mol": 0.00}
{"conformer": "2", "shape": "C3-C4-C5-N6 -108°; C4-C5-N6-H27 -3°; C8-C9-C10-C11 -73°; C9-C10-C11-O12 -62°; C10-C11-O12-H35 -161°; hydrogen bond O12-H···N14 2.17 Å", "energy_above_the_lowest_kj_per_mol": 6.05}
{"conformer": "3", "shape": "C3-C4-C5-N6 -165°; C4-C5-N6-H27 14°; C8-C9-C10-C11 -60°; C9-C10-C11-O12 -60°; C10-C11-O12-H35 -55°; C1 on C2 equatorial; C5 on C4 axial; C10 on C9 axial; C16 on C15 equatorial", "energy_above_the_lowest_kj_per_mol": 9.11}
{"conformer": "4", "shape": "C3-C4-C5-N6 -176°; C4-C5-N6-H27 14°; C8-C9-C10-C11 -158°; C9-C10-C11-O12 179°; C10-C11-O12-H35 -49°; C1 on C2 equatorial; C5 on C4 axial; C10 on C9 axial; C16 on C15 equatorial", "energy_above_the_lowest_kj_per_mol": 11.60}
{"conformer": "5", "shape": "C3-C4-C5-N6 -106°; C4-C5-N6-H27 -3°; C8-C9-C10-C11 -73°; C9-C10-C11-O12 -61°; C10-C11-O12-H35 -161°; hydrogen bond O12-H···N14 2.17 Å", "energy_above_the_lowest_kj_per_mol": 15.37}